Bonds broken and formed (computed, gas phase, 298.15 K, bond dissociation enthalpies in kcal/mol, machine-learned potential, ±0.5 kcal/mol)

COCOC(=O)CF + ClCl (chlorine) -> Cl (hydrogen chloride) + COC(Cl)OC(=O)CF: ΔH -30.6 kcal/mol
  broken: H-C in COCOC(=O)CF 98.5, Cl-Cl in ClCl (chlorine) 57.8
  formed: H-Cl in Cl (hydrogen chloride) 103.0, C-Cl in COC(Cl)OC(=O)CF 83.9